Reaction enthalpies from bond strengths, computed (gas phase, 298.15 K, bond dissociation enthalpies in kcal/mol, from a machine-learned potential, ±0.5 kcal/mol):

C#CCNC(=O)C(N)C(=O)O + C -> C#CCNC(=O)C(C)N + O=CO
Broken: C-C in C#CCNC(=O)C(N)C(=O)O 80.3, C-H in C 104.7
Formed: C-C in C#CCNC(=O)C(C)N 76.1, C-H in O=CO 98.4
ΔH = 185.0 - 174.5 = 10.5 kcal/mol

C#CCNC(=O)C(N)CC + OO -> CCO + C#CCNC(=O)C(N)O
Broken: C-C in C#CCNC(=O)C(N)CC 74.8, O-O in OO 50.1
Formed: C-O in CCO 93.9, C-O in C#CCNC(=O)C(N)O 87.6
ΔH = 124.9 - 181.5 = -56.6 kcal/mol